**Isomers, calculated (gas phase, 298.15 K)**

**C5H6F3NO2 (±0.9 kJ/mol)**

isomer: ΔH relative to the lowest isomer listed (kJ/mol)
N/C(O)=C\C(=O)CC(F)(F)F: 22
N/C(O)=C/C(=O)CC(F)(F)F: 0

**C5H4F2N4O (±2 kJ/mol)**

O/N=C/c1cnc(C(F)F)nn1: 33
N#Cc1cnoc1NNC(F)F: 0

**C18H17N5 (±1.4 kJ/mol)**

C(=C\[C@@H]1CCc2ncnnc2CC1)/c1ccc2cccnc2n1: 12
C(=C/[C@@H]1CCc2ncnnc2CC1)/c1ccc2cccnc2n1: 0